Geometry and vibrations, computed (isolated molecules, Å, at the energy minimum)

N=C(C[SiH3])c1ccncc1, C7H10N2Si:

20
N=C(C[SiH3])c1ccncc1 C7H10N2Si
C -0.4025 -0.3760 0.5810
H -1.0461 1.3942 -0.4894
H 0.8860 2.0067 0.1447
C -0.8861 -1.5350 1.1894
H 2.8070 -0.7077 0.9885
N -3.1564 -0.9565 0.6440
H 0.5082 0.6833 -2.5851
H -3.4252 0.8015 -0.3820
C -1.3375 0.4809 0.0073
Si 1.7872 1.0106 -1.9291
H 2.2990 2.2873 -2.4626
C -2.2507 -1.7738 1.1957
H -2.6437 -2.6663 1.6646
C -2.6875 0.1467 0.0634
H -0.1937 -2.2265 1.6447
C 1.5545 1.1713 -0.0647
N 1.8331 -0.9971 1.0580
H 2.7632 -0.0626 -2.1926
C 1.0636 -0.1036 0.5632
H 2.5275 1.4226 0.3610

Frequencies (harmonic, cm-1): 27, 66, 106, 131, 177, 244, 374, 386, 440, 473, 516, 539, 609, 648, 676, 732, 765, 776, 844, 869, 894, 919, 942, 964, 968, 986, 1009, 1011, 1023, 1089, 1109, 1143, 1186, 1197, 1244, 1259, 1347, 1400, 1442, 1465, 1532, 1599, 1644, 1663, 2257, 2264, 2268, 3052, 3106, 3174, 3180, 3211, 3224, 3458
Zero-point energy: 404.5 kJ/mol
Entropy at 298.15 K (vibrations below 60 cm^-1 counted as 60): 413.1 J/(mol K)
Rotational constants (GHz): 2.217, 0.713, 0.582

C#C[C@H]1CC[C@@H](C2CCC2)CC1, C12H18:

30
C#C[C@H]1CC[C@@H](C2CCC2)CC1 C12H18
H -0.8647 -3.2117 -0.5971
C -0.2785 1.3439 -0.0965
C 2.0904 0.1770 1.1903
H 1.1709 -1.7003 0.6631
C 3.1881 1.9477 -1.6513
H -3.0004 -0.3577 0.4811
H -0.6441 -0.1826 1.3579
H -1.4445 -2.5321 0.9373
C -2.9094 -2.2234 -0.6584
H -3.1316 -0.0445 -1.2616
H -2.9963 -2.5055 -1.7068
C -1.1736 -0.9576 -0.5464
H 0.0433 1.4136 -1.1400
C 0.6433 2.1915 0.7719
H 0.2866 2.1751 1.8054
H -3.7190 -2.6854 -0.0984
H 2.6752 2.2276 1.4773
H -0.8201 -0.9218 -1.5817
C 2.0815 1.6524 0.7634
H 3.1086 -0.2106 1.1555
C -0.2643 -0.1229 0.3279
H 1.7566 0.1278 2.2303
H 0.6377 3.2302 0.4410
H -1.2969 1.7352 -0.0495
C 1.1639 -0.6635 0.3199
C -2.6984 -0.7012 -0.5101
C -1.4657 -2.4235 -0.1487
C 2.6970 1.8206 -0.5566
H 3.6276 2.0661 -2.6103
H 1.5368 -0.6642 -0.7089

Frequencies (harmonic, cm-1): 56, 69, 122, 133, 150, 188, 255, 278, 315, 382, 399, 423, 434, 494, 557, 634, 644, 646, 670, 785, 789, 799, 820, 851, 910, 915, 938, 948, 953, 963, 981, 1020, 1043, 1054, 1084, 1098, 1115, 1138, 1171, 1187, 1196, 1218, 1223, 1257, 1259, 1263, 1275, 1292, 1298, 1306, 1324, 1337, 1358, 1372, 1383, 1387, 1398, 1419, 1482, 1483, 1489, 1490, 1494, 1503, 1517, 2165, 2970, 3022, 3023, 3028, 3028, 3029, 3045, 3048, 3049, 3065, 3071, 3074, 3087, 3089, 3109, 3112, 3128, 3462
Zero-point energy: 712.0 kJ/mol
Entropy at 298.15 K (vibrations below 60 cm^-1 counted as 60): 441.8 J/(mol K)
Rotational constants (GHz): 2.019, 0.490, 0.476

OCSCc1cccs1, C6H8OS2:

17
OCSCc1cccs1 C6H8OS2
H -0.2981 2.0436 0.1885
C 0.1464 -1.2710 -2.1429
H -2.1694 1.3256 2.3555
S 2.2067 -0.4588 -0.8709
H -1.3040 0.1784 -1.2889
H -0.7742 -0.8603 1.2940
S 0.5745 0.9330 2.1272
C -0.2883 -0.1867 -1.3318
C 0.6098 1.4788 0.3890
H -0.9626 -0.5755 3.0388
H -0.4966 -1.8301 -2.8041
C 1.4789 -1.5269 -1.9941
O -2.0730 0.6059 1.7266
H 1.4567 2.1599 0.3278
C -0.8996 -0.0983 2.0592
H 2.0711 -2.2797 -2.4858
C 0.7217 0.3620 -0.5880

Frequencies (harmonic, cm-1): 31, 47, 110, 127, 241, 296, 315, 324, 445, 495, 568, 609, 670, 708, 711, 747, 763, 849, 860, 873, 916, 953, 1057, 1062, 1096, 1140, 1195, 1223, 1269, 1288, 1331, 1395, 1400, 1464, 1480, 1491, 1575, 3047, 3073, 3126, 3130, 3208, 3226, 3255, 3821
Zero-point energy: 341.0 kJ/mol
Entropy at 298.15 K (vibrations below 60 cm^-1 counted as 60): 407.2 J/(mol K)
Rotational constants (GHz): 2.215, 0.782, 0.652

COC(=O)CCc1cccs1, C8H10O2S:

21
COC(=O)CCc1cccs1 C8H10O2S
C 0.4038 1.5030 0.4584
H -1.3821 -0.2120 -1.6782
C -1.1399 -1.1371 0.2461
H 2.1769 1.8761 -1.4462
C -1.1254 -1.1005 -1.1211
C -0.1884 0.7419 1.6157
H 0.5657 0.0756 2.0302
H -0.1256 -4.3044 -0.9333
C 2.3588 2.3522 -0.4866
H -0.4345 1.4781 2.3843
C -1.4435 -0.0228 1.1993
C -0.7274 -2.3343 -1.7070
C -0.4413 -3.2878 -0.7733
H -1.9314 -0.4138 2.0920
H -2.1360 0.6676 0.7202
O 1.7364 1.6030 0.5631
H 1.9663 3.3652 -0.5118
S -0.6602 -2.6897 0.8162
H 3.4169 2.3548 -0.2541
H -0.6588 -2.5050 -2.7701
O -0.2302 1.9899 -0.4437

Frequencies (harmonic, cm-1): 18, 31, 75, 125, 151, 168, 203, 276, 324, 361, 450, 516, 554, 594, 618, 656, 696, 707, 759, 845, 858, 869, 918, 956, 966, 1015, 1060, 1077, 1096, 1147, 1186, 1207, 1222, 1238, 1258, 1299, 1365, 1394, 1408, 1470, 1480, 1481, 1487, 1497, 1508, 1580, 1792, 3051, 3064, 3067, 3110, 3123, 3149, 3182, 3213, 3226, 3256
Zero-point energy: 439.0 kJ/mol
Entropy at 298.15 K (vibrations below 60 cm^-1 counted as 60): 438.8 J/(mol K)
Rotational constants (GHz): 1.783, 0.562, 0.521